Isomers (computed, gas phase, 298.15 K, from a machine-learned potential, ±2 kJ/mol):

C10H17NO:

| isomer | enthalpy above the lowest of these (kJ/mol) |
| --- | --- |
| COC/C=C/C=C/C=C/N(C)C | 227 |
| C#CCCN(C=O)CC(C)(C)C | 139 |
| CC(C)(C)/C=N/C(=O)CC1CC1 | 97 |
| CC(=O)[C@H]1CCC[C@@H](C2CC2)N1 | 79 |
| CCN1CC[C@H](C2CC2)CC1=O | 35 |
| CC(C)(C)c1ccc(CCO)[nH]1 | 0 |

C8H13NO:

| isomer | enthalpy above the lowest of these (kJ/mol) |
| --- | --- |
| C#CC/C(CCOC)=N/C | 164 |
| C=C(C)/C(C[C@H]1CO1)=N/C | 103 |
| CC#C/C(CCCO)=N\C | 88 |
| N#C[C@H](CCCO)C1CC1 | 0 |